Reaction enthalpies from bond strengths, computed (isolated molecules, 298.15 K, bond dissociation enthalpies in kcal/mol, ±0.6 kcal/mol):

O=C(O)CCc1cccc(S)c1 + C → Cc1cccc(S)c1 + CCC(=O)O: ΔH 2.9 kcal/mol
  broken: C-C in O=C(O)CCc1cccc(S)c1 103.3, C-H in C 104.7
  formed: C-C in Cc1cccc(S)c1 103.2, C-H in CCC(=O)O 101.9

CC(N)C(=O)NCCl + C → CC(Cl)NC(=O)C(C)N + [H][H]: ΔH 8.7 kcal/mol
  broken: C-H in CC(N)C(=O)NCCl 94.7, C-H in C 104.7
  formed: C-C in CC(Cl)NC(=O)C(C)N 86.6, H-H in [H][H] 104.1

COCC=Cc1cccc(OC)c1 + O → COCO + C=Cc1cccc(OC)c1: ΔH 7.3 kcal/mol
  broken: C-C in COCC=Cc1cccc(OC)c1 97.2, O-H in O 118.6
  formed: C-O in COCO 97.7, C-H in C=Cc1cccc(OC)c1 110.8